Electron affinities of radicals, calculated (isolated molecules, 298.15 K, machine-learned potential, ±2 kJ/mol)

radical	anion	electron affinity (kJ/mol)
[C]#Cc1cccc(C(=O)OC[N+](=O)[O-])c1	[C-]#Cc1cccc(C(=O)OC[N+](=O)[O-])c1	346.5
[CH2]C(=O)Oc1ccc(Cl)s1	[CH2-]C(=O)Oc1ccc(Cl)s1	237.5
CC(C)(C)COC(=S)[CH]C#N	CC(C)(C)COC(=S)[CH-]C#N	293.6